Isomers (computed, isolated molecules, 298.15 K, ±0.011 eV)

C15H20O:

isomer	enthalpy above the lowest of these (eV)
C=C[C@@H](CC)C[C@H](C=C)Oc1ccccc1	0.000
C=C[C@@H](CC)C[C@@H](C=C)Oc1ccccc1	0.002

C12H21ClN4:

isomer	enthalpy above the lowest of these (eV)
CN(C)[C@@]12CC[C@@H](C#N)[C@@H]1[C@@H](N[C@H](Cl)CN)C2	0.000
CN(C)[C@@]12CC[C@@H](C#N)[C@@H]1[C@H](N[C@H](Cl)CN)C2	0.018
CN(C)[C@@]12CC[C@H](C#N)[C@@H]1[C@@H](N[C@@H](Cl)CN)C2	0.043